Heats of reaction, computed (isolated molecules, 298.15 K, ±0.02 to 0.05 eV)

| reaction | type | heat of reaction (eV) |
| --- | --- | --- |
| CC(C)N1CCOC(Br)C1 + hydrogen chloride (Cl) = CC(C)N1CCOC(Cl)C1 + hydrogen bromide (Br) | exchange of bromine for chlorine | 0.080 |
| CC(C)N1CCOC(Br)C1 + ammonia (N) = CC(C)N1CCOC(N)C1 + hydrogen bromide (Br) | exchange of bromine for amino | -0.014 |
| CC(C)N1CCOC(Br)C1 + methane (C) = ethane (CC) + CCN1CCOC(Br)C1 | exchange of groups with methane | 0.163 |
| CC(C)N1CCOC(Br)C1 + chlorine (ClCl) = CC(C)N1CC(Br)OCC1Cl + hydrogen chloride (Cl) | chlorination of a saturated carbon | -1.516 |
| NC(=O)c1cc(C=O)on1 + hydrogen cyanide (C#N) = N#CC(O)c1cc(C(N)=O)no1 | addition of hydrogen cyanide to the carbonyl group | -0.413 |
| NC(=O)c1cc(C=O)on1 + methane (C) = Cc1cc(C=O)on1 + formamide (NC=O) | exchange of groups with methane | 0.260 |
| NC(=O)c1cc(C=O)on1 + methylamine (CN) = CN=Cc1cc(C(N)=O)no1 + water (O) | imine formation with methylamine | -0.306 |
| NC(=O)c1cc(C=O)on1 + hydroxylamine (NO) = NC(=O)c1cc(C=NO)on1 + water (O) | oxime formation | -0.683 |
| [N-]=[N+]=CC(=O)CBr + water (O) = [N-]=[N+]=CC(O)(O)CBr | hydration of the carbonyl group | 0.077 |
| [N-]=[N+]=CC(=O)CBr + methane (C) = bromomethane (CBr) + CC(=O)C=[N+]=[N-] | exchange of groups with methane | 0.087 |
| [N-]=[N+]=CC(=O)CBr + chlorine (ClCl) = [N-]=[N+]=CC(=O)C(Cl)Br + hydrogen chloride (Cl) | chlorination of a saturated carbon | -1.062 |
| [N-]=[N+]=CC(=O)CBr + hydrogen chloride (Cl) = [N-]=[N+]=CC(=O)CCl + hydrogen bromide (Br) | exchange of bromine for chlorine | 0.083 |
| CS(=O)(=O)c1cc(N)n[nH]1 + chlorine (ClCl) = CS(=O)(=O)c1[nH]nc(N)c1Cl + hydrogen chloride (Cl) | chlorination of the aromatic ring | -1.120 |
| CS(=O)(=O)c1cc(N)n[nH]1 + chlorine (ClCl) = Nc1cc(S(=O)(=O)CCl)[nH]n1 + hydrogen chloride (Cl) | chlorination of a saturated carbon | -0.989 |
| CS(=O)(=O)c1cc(N)n[nH]1 + nitric acid (O[N+](=O)[O-]) = CS(=O)(=O)c1[nH]nc(N)c1[N+](=O)[O-] + water (O) | nitration of the aromatic ring with nitric acid | -1.237 |
| C#CC1CN(C(=O)OC)CCO1 + chlorine (ClCl) = C#CC1(Cl)CN(C(=O)OC)CCO1 + hydrogen chloride (Cl) | chlorination of a saturated carbon | -1.325 |
| C#CC1CN(C(=O)OC)CCO1 + chlorine (ClCl) = C#CC1CN(C(=O)OC)CC(Cl)O1 + hydrogen chloride (Cl) | chlorination of a saturated carbon | -1.411 |
| C#CC1CN(C(=O)OC)CCO1 + hydrogen ([H][H]) = C=CC1CN(C(=O)OC)CCO1 | hydrogenation of the C#C bond to C=C | -1.878 |
| C#CC1CN(C(=O)OC)CCO1 + methane (C) = acetylene (C#C) + COC(=O)N1CCOC(C)C1 | exchange of groups with methane | 0.086 |
| CC(C)(CC(N)=O)c1cnc(NS(=O)(=O)c2cnc[nH]2)cn1 + methane (C) = CCC(C)(C)c1cnc(NS(=O)(=O)c2cnc[nH]2)cn1 + formamide (NC=O) | exchange of groups with methane | 0.602 |
| CC(C)(CC(N)=O)c1cnc(NS(=O)(=O)c2cnc[nH]2)cn1 + chlorine (ClCl) = CC(C)(c1cnc(NS(=O)(=O)c2cnc[nH]2)cn1)C(Cl)C(N)=O + hydrogen chloride (Cl) | chlorination of a saturated carbon | -1.121 |
| CC(C)(CC(N)=O)c1cnc(NS(=O)(=O)c2cnc[nH]2)cn1 + water (O) = CC(C)(CC(=O)O)c1cnc(NS(=O)(=O)c2cnc[nH]2)cn1 + ammonia (N) | hydrolysis of the C(=O)-N bond | 0.271 |
| CC(C)(CC(N)=O)c1cnc(NS(=O)(=O)c2cnc[nH]2)cn1 + methane (C) = CC(C)(C)c1cnc(NS(=O)(=O)c2cnc[nH]2)cn1 + acetamide (CC(N)=O) | exchange of groups with methane | 0.267 |